Calculated positions (Å) and forces (eV/Å, ±0.009), distorted molecules. Atoms in the order of the SMILES, hydrogens last

O=C(O)C[C@H]1C(=O)N[C@@H]1c1ccc(F)cc1

Energy above the relaxed shape: 6.675 eV

O1: at (-0.983, 0.035, -2.422); force (1.058, -2.725, -0.928)
C2: at (-0.400, -1.015, -2.835); force (-1.242, 5.656, 4.198)
O3: at (-0.357, -1.325, -4.048); force (-2.545, 1.151, -6.153)
C4: at (0.407, -1.854, -1.928); force (2.059, -0.518, -0.800)
C5: at (0.322, -1.448, -0.462); force (2.383, -2.493, -2.293)
C6: at (1.371, -2.211, 0.378); force (0.182, 7.370, 1.239)
O7: at (1.642, -3.258, 0.706); force (0.977, -6.668, 0.986)
N8: at (1.972, -0.963, 0.898); force (-20.372, -6.266, -15.407)
C9: at (1.033, -0.226, -0.143); force (0.065, 3.971, 6.797)
C10: at (0.225, 0.879, 0.860); force (1.832, -3.142, -5.031)
C11: at (-0.080, 0.642, 2.103); force (-2.300, 2.329, 1.541)
C12: at (-0.987, 1.372, 2.852); force (1.690, -2.550, 6.568)
C13: at (-1.494, 2.397, 2.295); force (-4.590, 7.443, -2.630)
F14: at (-2.410, 3.345, 2.859); force (1.408, -1.876, 0.289)
C15: at (-1.259, 2.755, 0.985); force (0.962, 0.882, -3.560)
C16: at (-0.391, 1.902, 0.255); force (-1.597, 3.144, -0.849)
H17: at (-1.015, -0.615, -4.634); force (2.709, -2.734, 2.711)
H18: at (1.519, -1.786, -2.197); force (-1.500, -0.083, -0.226)
H19: at (0.085, -2.851, -2.246); force (0.315, -0.378, 0.983)
H20: at (-0.646, -1.619, -0.217); force (-2.815, 0.107, 1.645)
H21: at (2.615, -0.783, 1.318); force (17.453, 4.935, 10.949)
H22: at (1.475, 0.360, -0.894); force (0.795, 0.320, -1.110)
H23: at (0.160, -0.101, 2.642); force (2.849, -5.759, 3.053)
H24: at (-1.058, 1.282, 4.092); force (-0.046, -0.237, -3.680)
H25: at (-1.642, 3.711, 0.395); force (0.448, -2.237, 1.917)
H26: at (-0.200, 2.052, -0.793); force (-0.178, 0.359, -0.209)

Bond to hydrogen, length, relaxed length, force on H away from its neighbour:
O3–H17 1.132 0.966 -4.695
C4–H18 1.146 1.094 -1.407
C4–H19 1.095 1.091 -0.034
C5–H20 1.013 1.088 3.070
N8–H21 0.789 1.007 21.182
C9–H22 1.050 1.091 1.307
C11–H23 0.949 1.081 6.965
C12–H24 1.245 1.080 -3.645
C15–H25 1.187 1.080 -2.899
C16–H26 1.076 1.081 0.222

Cc1ccc([C@H](C)F)cc1

Energy above the relaxed shape: 2.127 eV

C1: at (-1.149, 2.661, 1.830); force (-4.386, 2.186, -0.862)
C2: at (-0.750, 1.588, 0.913); force (1.864, -1.463, -1.297)
C3: at (-1.467, 0.376, 0.667); force (-2.078, 6.538, 4.499)
C4: at (-1.013, -0.516, -0.106); force (0.426, -9.149, -5.757)
C5: at (0.226, -0.560, -0.794); force (0.578, 6.336, 3.593)
C6: at (0.748, -1.598, -1.557); force (-0.025, -4.768, -3.004)
C7: at (1.267, -2.845, -0.803); force (-2.415, 2.823, 2.360)
F8: at (1.797, -1.226, -2.370); force (0.568, 0.824, -0.184)
C9: at (1.050, 0.635, -0.547); force (-4.022, -1.890, 0.545)
C10: at (0.490, 1.656, 0.246); force (0.594, 0.160, 0.737)
H11: at (-1.886, 3.515, 1.208); force (2.124, -2.223, 1.565)
H12: at (-0.383, 3.244, 2.300); force (0.604, 0.026, 0.031)
H13: at (-1.880, 2.311, 2.607); force (0.844, 0.161, -0.573)
H14: at (-2.422, 0.327, 1.157); force (-0.300, -0.443, -0.020)
H15: at (-1.740, -1.518, -0.334); force (1.958, 2.695, 0.737)
H16: at (-0.036, -1.930, -2.291); force (0.411, 0.027, 0.633)
H17: at (1.637, -3.559, -1.419); force (0.872, -2.053, -1.965)
H18: at (2.027, -2.505, -0.126); force (0.520, 0.112, 0.342)
H19: at (0.432, -3.208, -0.172); force (0.464, -0.133, -0.395)
H20: at (1.975, 0.716, -1.003); force (1.617, 0.255, -0.647)
H21: at (1.142, 2.492, 0.510); force (-0.221, -0.023, -0.335)

Bond to hydrogen, length, relaxed length, force on H away from its neighbour:
C1–H11 1.288 1.091 -3.445
C1–H12 1.071 1.088 0.460
C1–H13 1.123 1.089 -0.996
C3–H14 1.074 1.083 0.278
C4–H15 1.259 1.084 -3.410
C6–H16 1.124 1.092 -0.708
C7–H17 1.013 1.088 2.960
C7–H18 1.073 1.089 0.620
C7–H19 1.108 1.087 -0.531
C9–H20 1.034 1.081 1.751
C10–H21 1.093 1.083 -0.230

C=C[C@H](CC)OC#N

Energy above the relaxed shape: 3.677 eV

C1: at (-2.570, -0.576, 0.709); force (1.874, -4.044, -1.411)
C2: at (-1.216, -0.997, 0.333); force (-5.585, 5.815, 2.596)
C3: at (-0.254, 0.188, 0.423); force (1.611, -4.089, -5.119)
C4: at (0.524, 0.294, -0.948); force (-3.250, 0.563, -0.123)
C5: at (1.589, 1.278, -1.033); force (-1.289, 4.787, 3.491)
O6: at (0.737, -0.083, 1.348); force (-0.548, 3.609, 2.971)
C7: at (1.485, -1.039, 1.289); force (6.670, -12.517, 0.630)
N8: at (2.124, -2.217, 1.373); force (-4.742, 9.296, -0.826)
H9: at (-3.339, -1.433, 0.673); force (1.112, 1.512, 0.044)
H10: at (-3.026, 0.391, 0.992); force (1.167, -0.448, -0.221)
H11: at (-1.023, -1.987, 0.056); force (0.618, -1.043, -0.293)
H12: at (-0.642, 1.124, 0.504); force (-1.479, 2.263, 1.518)
H13: at (-0.265, 0.491, -1.725); force (0.752, -0.236, 0.610)
H14: at (0.909, -0.640, -1.115); force (0.857, -2.604, -0.653)
H15: at (2.425, 1.156, -0.291); force (-0.884, 0.204, -0.781)
H16: at (1.934, 1.447, -1.984); force (1.051, -0.039, -2.191)
H17: at (0.980, 2.435, -0.815); force (2.064, -3.030, -0.242)

Bond to hydrogen, length, relaxed length, force on H away from its neighbour:
C1–H9 1.152 1.081 -1.868
C1–H10 1.106 1.081 -0.929
C2–H11 1.046 1.085 1.179
C3–H12 1.016 1.087 2.769
C4–H13 1.125 1.091 -0.990
C4–H14 1.024 1.093 2.804
C5–H15 1.124 1.088 -1.195
C5–H16 1.026 1.088 2.379
C5–H17 1.326 1.091 -3.633